# Conformers, calculated (isolated molecules, atoms numbered as in the SMILES, hydrogens last, from a machine-learned potential, ±0.1 kcal/mol)

## C#CNC[C@@]1(C)CCC[C@H]1NN

conformer: shape | relative energy (kcal/mol)
1: C2-N3-C4-C5 159°; N3-C4-C5-C6 176°; C9-C10-N11-N12 -159°; C10-N11-N12-H28 29° | 0.00
2: C2-N3-C4-C5 -167°; N3-C4-C5-C6 61°; C9-C10-N11-N12 -67°; C10-N11-N12-H28 -32° | 0.19
3: C2-N3-C4-C5 88°; N3-C4-C5-C6 174°; C9-C10-N11-N12 -166°; C10-N11-N12-H28 -160° | 0.39
4: C2-N3-C4-C5 -174°; N3-C4-C5-C6 61°; C9-C10-N11-N12 -159°; C10-N11-N12-H28 -158° | 1.39
5: C2-N3-C4-C5 163°; N3-C4-C5-C6 -173°; C9-C10-N11-N12 -69°; C10-N11-N12-H28 -85° | 1.74

## C#CNC[C@@H]1CN[C@H](OC(=O)c2ccccc2NC)C1

1: C2-N3-C4-C5 171°; N3-C4-C5-C6 -62°; N7-C8-O9-C10 168°; C8-O9-C10-O11 -1°; O9-C10-C12-C13 -1°; hydrogen bond N18-H···O11 1.88 Å | 0.00
2: C2-N3-C4-C5 -166°; N3-C4-C5-C6 57°; N7-C8-O9-C10 164°; C8-O9-C10-O11 -1°; O9-C10-C12-C13 163°; hydrogen bond N3-H···N7 2.09 Å | 2.65
3: C2-N3-C4-C5 64°; N3-C4-C5-C6 178°; N7-C8-O9-C10 167°; C8-O9-C10-O11 1°; O9-C10-C12-C13 0°; hydrogen bond N18-H···O11 1.88 Å | 2.86
4: C2-N3-C4-C5 63°; N3-C4-C5-C6 177°; N7-C8-O9-C10 167°; C8-O9-C10-O11 1°; O9-C10-C12-C13 2°; hydrogen bond N18-H···O11 1.88 Å | 3.06
5: C2-N3-C4-C5 -79°; N3-C4-C5-C6 -175°; N7-C8-O9-C10 169°; C8-O9-C10-O11 1°; O9-C10-C12-C13 -175° | 6.06

## C#CNCN(C#C)c1ccc2c(C=O)cccc2c1

1: C2-N3-C4-N5 161°; N3-C4-N5-C6 94°; C4-N5-C8-C9 -173°; C11-C12-C13-O14 0° | 0.00
2: C2-N3-C4-N5 166°; N3-C4-N5-C6 98°; C4-N5-C8-C9 6°; C11-C12-C13-O14 0° | 0.39
3: C2-N3-C4-N5 179°; N3-C4-N5-C6 89°; C4-N5-C8-C9 179°; C11-C12-C13-O14 1° | 1.29
4: C2-N3-C4-N5 152°; N3-C4-N5-C6 96°; C4-N5-C8-C9 -179°; C11-C12-C13-O14 0° | 1.56